**Calculated proton affinities (isolated molecules, 298.15 K, ±0.02 eV)**

NCc1cccc2cc(Cc3ccccc3)[nH]c12

ion formed                          atom  proton affinity (eV)
[NH3+]Cc1cccc2cc(Cc3ccccc3)[nH]c12  N     9.627

N#CC[N+](=O)[O-]

ion formed            atom  proton affinity (eV)
[NH+]#CC[N+](=O)[O-]  N     7.522

N#CC1CC(Cl)C(=O)O1

ion formed              atom  proton affinity (eV)
N#CC1CC(Cl)C(=[OH+])O1  O     7.961
[NH+]#CC1CC(Cl)C(=O)O1  N     7.821

OB(O)c1cnsn1

ion formed        atom  proton affinity (eV)
OB(O)c1cns[nH+]1  N     9.063
OB(O)c1c[nH+]sn1  N     8.887

COc1ccc2nc(C#N)[nH]c2c1

ion formed                   atom  proton affinity (eV)
COc1ccc2[nH+]c(C#N)[nH]c2c1  N     9.428
COc1ccc2nc(C#[NH+])[nH]c2c1  N     8.389
C[OH+]c1ccc2nc(C#N)[nH]c2c1  O     7.893

NC(=O)C1COC(S)C1

ion formed             atom  proton affinity (eV)
NC(=[OH+])C1COC(S)C1   O     9.324
NC(=O)C1COC([SH2+])C1  S     8.410

CCc1ocnc1CNc1cc(O)cnn1

ion formed                   atom  proton affinity (eV)
CCc1ocnc1CNc1cc(O)cn[nH+]1   N     10.400
CCc1ocnc1CNc1cc(O)c[nH+]n1   N     9.994
CCc1ocnc1C[NH2+]c1cc(O)cnn1  N     9.381
CCc1ocnc1CNc1cc([OH2+])cnn1  O     7.412

C#CC=CCC(N)=O

ion formed         atom  proton affinity (eV)
C#CC=CCC(N)=[OH+]  O     9.272

COc1cccc(C(=O)NCC2CC2)c1

ion formed                    atom  proton affinity (eV)
COc1cccc(C(=[OH+])NCC2CC2)c1  O     9.648
C[OH+]c1cccc(C(=O)NCC2CC2)c1  O     8.175

C=CC(=O)OCc1ccc(F)cc1

ion formed                 atom  proton affinity (eV)
C=CC(=[OH+])OCc1ccc(F)cc1  O     8.684
C=CC(=O)[OH+]Cc1ccc(F)cc1  O     7.928

CC(C)(C)C1CCN(C(=O)O)CC1

ion formed                    atom  proton affinity (eV)
CC(C)(C)C1CCN(C(O)=[OH+])CC1  O     9.135